Electron affinities of radicals, computed (isolated molecules, 298.15 K, ±2 kJ/mol):

radical	anion	electron affinity (kJ/mol)
CSCOC(=O)[C](O)N(C)C	CSCOC(=O)[C-](O)N(C)C	127
CSCOC(=O)[C](C)O	CSCOC(=O)[C-](C)O	138
CSCOC(=O)[C](O)Cc1ccccc1	CSCOC(=O)[C-](O)Cc1ccccc1	140
CSCOC(=O)[C](O)C(C)(C)C	CSCOC(=O)[C-](O)C(C)(C)C	143
CSCOC(=O)[C](O)C1CC1	CSCOC(=O)[C-](O)C1CC1	145
CSCOC(=O)[C](O)Cl	CSCOC(=O)[C-](O)Cl	173
CSCOC(=O)[C](O)C(N)=O	CSCOC(=O)[C-](O)C(N)=O	210
CS[C](O)C(=O)OCS(C)(=O)=O	CS[C-](O)C(=O)OCS(C)(=O)=O	215
CSCOC(=O)[C](O)C(C)=O	CSCOC(=O)[C-](O)C(C)=O	224
CSCOC(=O)[C](O)C(F)(F)F	CSCOC(=O)[C-](O)C(F)(F)F	231
CSCOC(=O)[C](O)C#N	CSCOC(=O)[C-](O)C#N	241
CSC(O)C(=O)O[CH]S(C)(=O)=O	CSC(O)C(=O)O[CH-]S(C)(=O)=O	250
CSCOC(=O)C(C)[O]	CSCOC(=O)C(C)[O-]	257
[CH2]C(=O)C(O)C(=O)OCSC	[CH2-]C(=O)C(O)C(=O)OCSC	260
CSCOC(=O)C([O])Cc1ccccc1	CSCOC(=O)C([O-])Cc1ccccc1	261
CSCOC(=O)C([O])C1CC1	CSCOC(=O)C([O-])C1CC1	267
CSCOC(=O)C([O])C(C)(C)C	CSCOC(=O)C([O-])C(C)(C)C	269
CSCOC(=O)C([O])N(C)C	CSCOC(=O)C([O-])N(C)C	272
[CH2]S(=O)(=O)COC(=O)C(O)SC	[CH2-]S(=O)(=O)COC(=O)C(O)SC	272
CSCOC(=O)C([O])C(C)=O	CSCOC(=O)C([O-])C(C)=O	276
CSCOC(=O)C([O])C(N)=O	CSCOC(=O)C([O-])C(N)=O	304
CSCOC(=O)C([O])C#N	CSCOC(=O)C([O-])C#N	324
CSCOC(=O)C([O])C(F)(F)F	CSCOC(=O)C([O-])C(F)(F)F	326
CSCOC(=O)C(O)C([NH])=O	CSCOC(=O)C(O)C([NH-])=O	362